Conformers (computed, isolated molecules, atoms numbered as in the SMILES, hydrogens last, machine-learned potential, ±0.4 kJ/mol)

FC(F)[C@H]1C[C@H]1CCl:

conformer,shape,energy above the lowest (kJ/mol)
1,F1-C2-C4-C5 -24°; C5-C6-C7-Cl8 147°,0.00
2,F1-C2-C4-C5 -139°; C5-C6-C7-Cl8 -85°,2.82
3,F1-C2-C4-C5 -165°; C5-C6-C7-Cl8 150°,5.09
4,F1-C2-C4-C5 92°; C5-C6-C7-Cl8 -84°,5.45
5,F1-C2-C4-C5 -145°; C5-C6-C7-Cl8 13°,7.97

15
FC(F)[C@H]1C[C@H]1CCl conformer 1, 0.00 kJ/mol
F 1.16 0.50 1.57
C 0.86 -0.78 1.22
F 0.61 -1.46 2.37
C -0.35 -0.85 0.34
C -1.39 0.24 0.37
C -0.54 0.03 -0.86
C 0.46 1.08 -1.24
Cl 1.89 0.33 -2.03
H 1.75 -1.22 0.76
H -0.70 -1.87 0.23
H -2.42 -0.05 0.34
H -1.16 1.10 0.98
H -1.02 -0.45 -1.70
H 0.82 1.63 -0.39
H 0.03 1.77 -1.97

15
FC(F)[C@H]1C[C@H]1CCl conformer 2, 2.82 kJ/mol
F -1.53 -1.47 -1.19
C -0.21 -1.53 -0.83
F 0.49 -0.90 -1.81
C -0.01 -0.90 0.51
C 1.18 -0.04 0.79
C -0.18 0.58 0.75
C -0.57 1.52 -0.35
Cl -0.02 3.18 0.05
H 0.08 -2.58 -0.85
H -0.36 -1.54 1.31
H 1.68 -0.15 1.74
H 1.83 0.18 -0.05
H -0.62 0.83 1.71
H -1.64 1.57 -0.48
H -0.11 1.26 -1.30

15
FC(F)[C@H]1C[C@H]1CCl conformer 3, 5.09 kJ/mol
F 1.33 2.17 -0.22
C 1.34 0.84 -0.48
F 2.23 0.66 -1.50
C -0.01 0.38 -0.90
C -0.31 -1.09 -0.91
C -0.99 -0.19 0.08
C -0.67 -0.35 1.53
Cl -0.81 1.19 2.42
H 1.74 0.33 0.39
H -0.42 0.98 -1.71
H -0.88 -1.49 -1.73
H 0.46 -1.75 -0.53
H -2.02 0.06 -0.12
H -1.36 -1.05 2.00
H 0.35 -0.71 1.69

15
FC(F)[C@H]1C[C@H]1CCl conformer 4, 5.45 kJ/mol
F -0.75 1.14 -2.57
C -0.97 0.50 -1.38
F -1.36 1.46 -0.50
C 0.29 -0.17 -0.95
C 1.28 0.52 -0.06
C 0.54 -0.68 0.45
C -0.47 -0.54 1.54
Cl 0.35 -0.58 3.14
H -1.81 -0.18 -1.53
H 0.69 -0.79 -1.74
H 2.33 0.42 -0.29
H 0.97 1.47 0.35
H 1.10 -1.61 0.49
H -1.00 0.40 1.49
H -1.18 -1.36 1.55

FC(F)[C@H]1C[C@@H]1CCl:

conformer,shape,energy above the lowest (kJ/mol)
1,F1-C2-C4-C5 -34°; C5-C6-C7-Cl8 -149°,0.00
2,F1-C2-C4-C5 -154°; C5-C6-C7-Cl8 81°,1.60
3,F1-C2-C4-C5 -153°; C5-C6-C7-Cl8 -151°,2.90
4,F1-C2-C4-C5 81°; C5-C6-C7-Cl8 -36°,3.65

15
FC(F)[C@H]1C[C@@H]1CCl conformer 1, 0.00 kJ/mol
F 1.08 -2.16 -0.55
C 0.91 -1.58 0.68
F 2.12 -1.64 1.31
C 0.46 -0.17 0.54
C 0.96 0.66 -0.61
C -0.48 0.20 -0.57
C -1.55 1.20 -0.28
Cl -2.92 0.44 0.59
H 0.22 -2.21 1.24
H 0.32 0.33 1.49
H 1.61 0.18 -1.33
H 1.16 1.70 -0.42
H -0.75 -0.59 -1.25
H -1.96 1.62 -1.19
H -1.18 2.00 0.35

15
FC(F)[C@H]1C[C@@H]1CCl conformer 2, 1.60 kJ/mol
F 1.19 -2.02 1.42
C 0.07 -1.89 0.66
F -0.98 -1.73 1.51
C 0.20 -0.72 -0.25
C -1.03 -0.01 -0.75
C -0.13 0.65 0.25
C 0.74 1.78 -0.19
Cl -0.18 3.32 -0.26
H -0.08 -2.84 0.13
H 1.03 -0.81 -0.94
H -1.98 -0.37 -0.39
H -1.01 0.36 -1.76
H -0.51 0.72 1.26
H 1.13 1.61 -1.19
H 1.56 1.95 0.49

15
FC(F)[C@H]1C[C@@H]1CCl conformer 3, 2.90 kJ/mol
F 1.16 -1.08 -2.16
C 1.44 -0.04 -1.33
F 1.03 1.09 -1.97
C 0.72 -0.20 -0.03
C 0.37 1.02 0.77
C -0.70 0.23 0.08
C -1.63 -0.58 0.92
Cl -2.24 -2.01 0.02
H 2.52 0.02 -1.23
H 1.01 -1.09 0.50
H 0.62 1.98 0.36
H 0.45 0.94 1.85
H -1.14 0.68 -0.80
H -2.50 -0.02 1.22
H -1.13 -0.97 1.80

15
FC(F)[C@H]1C[C@@H]1CCl conformer 4, 3.65 kJ/mol
F -0.98 -2.76 -0.55
C -0.94 -1.46 -0.95
F -0.15 -1.40 -2.05
C -0.39 -0.61 0.15
C 1.09 -0.52 0.35
C 0.34 0.65 -0.19
C 0.15 1.92 0.59
Cl -0.08 1.64 2.34
H -1.95 -1.18 -1.25
H -1.00 -0.60 1.04
H 1.44 -0.48 1.37
H 1.72 -1.07 -0.35
H 0.48 0.84 -1.25
H -0.74 2.46 0.26
H 1.01 2.57 0.50

FC(F)[C@H]1C[C@H]1Cc1ccccc1:

conformer,shape,energy above the lowest (kJ/mol)
1,F1-C2-C4-C5 -26°; C5-C6-C7-C8 149°; C6-C7-C8-C9 70°,0.00
2,F1-C2-C4-C5 89°; C5-C6-C7-C8 151°; C6-C7-C8-C9 74°,0.13
3,F1-C2-C4-C5 92°; C5-C6-C7-C8 145°; C6-C7-C8-C9 64°,0.20
4,F1-C2-C4-C5 -152°; C5-C6-C7-C8 -92°; C6-C7-C8-C9 -92°,0.32
5,F1-C2-C4-C5 -158°; C5-C6-C7-C8 170°; C6-C7-C8-C9 -89°,2.28

FC(F)[C@H]1C[C@H]1Cl:

conformer,shape,energy above the lowest (kJ/mol)
1,F1-C2-C4-C5 85°,0.00
2,F1-C2-C4-C5 -7°,6.00
3,F1-C2-C4-C5 -144°,10.78

12
FC(F)[C@H]1C[C@H]1Cl conformer 1, 0.00 kJ/mol
F 0.75 1.46 1.77
C 0.56 0.20 1.29
F 0.15 -0.56 2.34
C -0.48 0.22 0.23
C -0.07 0.56 -1.18
C -0.50 -0.83 -0.84
Cl 0.69 -2.12 -0.84
H 1.52 -0.19 0.95
H -1.44 0.56 0.58
H 0.99 0.71 -1.35
H -0.73 1.17 -1.78
H -1.46 -1.18 -1.18

12
FC(F)[C@H]1C[C@H]1Cl conformer 2, 6.00 kJ/mol
F 0.80 -1.26 1.35
C -0.43 -0.73 1.17
F -0.82 -0.20 2.37
C -0.43 0.37 0.15
C 0.87 0.87 -0.43
C -0.07 0.09 -1.28
Cl 0.34 -1.54 -1.77
H -1.11 -1.54 0.93
H -1.23 1.08 0.30
H 0.97 1.92 -0.63
H 1.76 0.36 -0.11
H -0.64 0.59 -2.05

12
FC(F)[C@H]1C[C@H]1Cl conformer 3, 10.78 kJ/mol
F 1.56 0.08 1.78
C 0.67 -0.69 1.10
F -0.49 -0.69 1.81
C 0.48 -0.17 -0.29
C -0.87 -0.23 -0.95
C -0.27 1.08 -0.60
Cl -0.97 2.09 0.64
H 1.05 -1.71 1.11
H 1.35 -0.36 -0.90
H -1.69 -0.56 -0.31
H -0.94 -0.52 -1.98
H 0.13 1.69 -1.40

FC(F)[C@H]1C[C@H]1[SiH3]:

conformer,shape,energy above the lowest (kJ/mol)
1,F1-C2-C4-C5 91°,0.00
2,F1-C2-C4-C5 -155°,1.66

15
FC(F)[C@H]1C[C@H]1[SiH3] conformer 1, 0.00 kJ/mol
F -1.67 -0.90 -2.18
C -0.93 -0.05 -1.42
F -1.46 1.20 -1.60
C -1.01 -0.45 0.01
C 0.03 -1.39 0.54
C 0.02 0.06 1.00
Si 1.42 1.21 0.59
H 0.08 -0.03 -1.82
H -2.02 -0.56 0.36
H 0.82 -1.69 -0.13
H -0.29 -2.15 1.23
H -0.40 0.21 1.99
H 2.47 1.06 1.61
H 1.98 0.86 -0.73
H 0.96 2.61 0.57

15
FC(F)[C@H]1C[C@H]1[SiH3] conformer 2, 1.66 kJ/mol
F 1.73 -0.37 -1.82
C 0.40 -0.55 -1.62
F 0.26 -1.67 -0.86
C -0.18 0.63 -0.92
C -1.41 0.49 -0.10
C -0.09 0.78 0.58
Si 0.69 -0.44 1.76
H -0.05 -0.75 -2.59
H -0.07 1.54 -1.50
H -1.81 -0.51 0.02
H -2.15 1.28 -0.15
H 0.03 1.81 0.89
H 0.69 0.20 3.09
H -0.12 -1.67 1.84
H 2.07 -0.77 1.39

FC(F)[C@H]1C[C@H]1c1ccco1:

conformer,shape,energy above the lowest (kJ/mol)
1,F1-C2-C4-C5 -154°; C5-C6-C7-C8 -163°,0.00
2,F1-C2-C4-C5 94°; C5-C6-C7-C8 -44°,4.64
3,F1-C2-C4-C5 -151°; C5-C6-C7-C8 -33°,9.56
4,F1-C2-C4-C5 -146°; C5-C6-C7-C8 139°,10.33

19
FC(F)[C@H]1C[C@H]1c1ccco1 conformer 1, 0.00 kJ/mol
F -1.39 1.14 -2.05
C -1.21 -0.18 -1.78
F -1.91 -0.87 -2.72
C -1.73 -0.51 -0.43
C -1.15 -1.67 0.32
C -0.88 -0.28 0.80
C 0.46 0.30 0.74
C 1.02 1.37 1.36
C 2.38 1.45 0.91
C 2.54 0.42 0.04
O 1.38 -0.30 -0.07
H -0.15 -0.41 -1.91
H -2.79 -0.32 -0.33
H -0.32 -2.18 -0.15
H -1.82 -2.30 0.89
H -1.44 0.05 1.67
H 0.53 2.03 2.06
H 3.12 2.17 1.18
H 3.36 0.07 -0.55

19
FC(F)[C@H]1C[C@H]1c1ccco1 conformer 2, 4.64 kJ/mol
F -0.07 3.27 1.05
C -0.24 1.93 0.91
F 0.95 1.35 1.16
C -0.71 1.64 -0.48
C 0.26 1.28 -1.56
C -0.69 0.23 -1.04
C -0.16 -0.88 -0.25
C 0.92 -1.69 -0.38
C 0.88 -2.60 0.73
C -0.22 -2.28 1.44
O -0.87 -1.23 0.86
H -0.94 1.60 1.68
H -1.56 2.24 -0.76
H 1.30 1.18 -1.26
H 0.09 1.68 -2.55
H -1.53 -0.01 -1.68
H 1.66 -1.64 -1.16
H 1.58 -3.39 0.96
H -0.66 -2.67 2.34

19
FC(F)[C@H]1C[C@H]1c1ccco1 conformer 3, 9.56 kJ/mol
F 2.42 -1.30 -0.14
C 2.18 -0.10 0.45
F 1.82 0.76 -0.54
C 1.11 -0.24 1.48
C 0.20 0.91 1.80
C -0.36 -0.31 1.15
C -0.86 -0.23 -0.23
C -1.47 0.76 -0.93
C -1.74 0.23 -2.23
C -1.29 -1.05 -2.21
O -0.75 -1.35 -1.00
H 3.12 0.25 0.87
H 1.43 -0.86 2.31
H 0.30 1.79 1.18
H -0.04 1.10 2.84
H -0.91 -0.99 1.79
H -1.69 1.75 -0.57
H -2.21 0.72 -3.06
H -1.27 -1.84 -2.94

19
FC(F)[C@H]1C[C@H]1c1ccco1 conformer 4, 10.33 kJ/mol
F 1.20 -2.04 -1.19
C 0.57 -2.13 0.01
F 1.28 -1.38 0.89
C -0.85 -1.66 -0.10
C -1.50 -0.95 1.04
C -1.21 -0.20 -0.23
C -0.19 0.86 -0.25
C 0.78 1.20 -1.13
C 1.42 2.37 -0.60
C 0.79 2.64 0.57
O -0.20 1.73 0.80
H 0.63 -3.17 0.34
H -1.46 -2.35 -0.67
H -2.53 -1.18 1.27
H -0.87 -0.70 1.88
H -2.06 -0.02 -0.87
H 1.03 0.68 -2.04
H 2.24 2.92 -1.02
H 0.91 3.40 1.32